Tautomers, computed (isolated molecules, 298.15 K, ±2 kJ/mol)

| tautomer A | tautomer B | ΔH (A to B) (kJ/mol) | ΔG (A to B) (kJ/mol) |
| --- | --- | --- | --- |
| C#CN1CCC(OC(C)=O)C1 | C#CN1CCC(OC(=C)O)C1 | 109 | 112 |
| Cc1ccc(CC(=O)NO)cc1 | Cc1ccc(C=C(O)NO)cc1 | 86 | 86 |
| Cc1ccc(CC(=O)NO)cc1 | Cc1ccc(CC(O)=NO)cc1 | 12 | 12 |
| Cc1ccc(CC(=O)NO)cc1 | Cc1ccc(CC(O)N=O)cc1 | 106 | 106 |
| NC(=O)C1CCCC1C(=O)O | N=C(O)C1CCCC1C(=O)O | 54 | 57 |
| NC(=O)C1CCCC1C(=O)O | N=C(O)C1CCCC1=C(O)O | 145 | 148 |
| NC(=O)C1CCCC1C(=O)O | NC(O)=C1CCCC1C(=O)O | 90 | 91 |
| NC(=O)C1CCCC1C(=O)O | NC(O)=C1CCCC1=C(O)O | 174 | 175 |
| C=CC(OC=CC(=O)O)C(=O)O | C=CC(OC=CC(=O)O)=C(O)O | 59 | 63 |
| O=C(O)c1nc2ccc(C(F)(F)F)cc2[nH]1 | OC(O)=C1N=c2ccc(C(F)(F)F)cc2=N1 | 111 | 111 |
| O=C(O)c1nc2ccc(C(F)(F)F)cc2[nH]1 | O=C(O)c1nc2cc(C(F)(F)F)ccc2[nH]1 | -1 | -1 |
| O=C(O)c1nc2ccc(C(F)(F)F)cc2[nH]1 | O=C(O)C1N=c2ccc(C(F)(F)F)cc2=N1 | 159 | 157 |
| O=C1C(CCO)CCC1c1ccco1 | OCCC1=C(O)C(c2ccco2)CC1 | 36 | 36 |
| O=C1C(CCO)CCC1c1ccco1 | OCCC1CCC(c2ccco2)=C1O | 16 | 16 |